Computed isomers (isolated molecules, 298.15 K)

C11H8ClNO2 (±0.7 kcal/mol)

isomer,ΔH relative to the lowest isomer listed (kcal/mol)
N#C[C@H]1COC(=O)[C@@H]1c1ccc(Cl)cc1,0.0
N#C[C@H]1C(=O)OC[C@@H]1c1ccc(Cl)cc1,2.0
N#CCOC(=O)/C=C/c1ccc(Cl)cc1,13.0

C18H23N3O2S (±1 kcal/mol)

isomer,ΔH relative to the lowest isomer listed (kcal/mol)
CC[C@]12CNCC[C@]1(C#Cc1cnccn1)CSC[C@@H]2C(=O)OC,0.0
C#C[C@]1(C)S[C@@H](CO)CCN1/C=N/c1cccc(CC)c1/C=N/O,42.5

C8H13NO2 (±0.2 kcal/mol)

isomer,ΔH relative to the lowest isomer listed (kcal/mol)
O=[N+]([O-])[C@H]1CCC[C@@H]1C1CC1,0.0
O=[N+]([O-])[C@H]1CCC[C@H]1C1CC1,0.4

C10H9FO3 (±0.6 kcal/mol)

isomer,ΔH relative to the lowest isomer listed (kcal/mol)
O=C(F)/C=C/[C@H](O)Oc1ccccc1,0.0
O=C1OC[C@H](Oc2ccccc2)[C@H]1F,1.1